## Computed reaction enthalpies from bond strengths (isolated molecules, 298.15 K, bond dissociation enthalpies in kcal/mol, machine-learned potential, ±0.4 kcal/mol)

O=[N+]([O-])C#[N+][O-] + water, O → [O-][N+]#CO + O=[NH+][O-]
Broken: C-N in O=[N+]([O-])C#[N+][O-] 39.9, O-H in water, O 118.6
Formed: C-O in [O-][N+]#CO 86.2, N-H in O=[NH+][O-] 70.4
ΔH = 158.5 - 156.6 = 1.9 kcal/mol

[O-][N+]#CBr + hydrogen, [H][H] → C#[N+][O-] + hydrogen bromide, Br
Broken: C-Br in [O-][N+]#CBr 62.4, H-H in hydrogen, [H][H] 104.1
Formed: C-H in C#[N+][O-] 104.7, Br-H in hydrogen bromide, Br 87.2
ΔH = 166.5 - 191.9 = -25.4 kcal/mol

[O-][N+]#CCCO + hydrogen peroxide, OO → [O-][N+]#CCO + OCO
Broken: C-C in [O-][N+]#CCCO 73.6, O-O in hydrogen peroxide, OO 50.1
Formed: C-O in [O-][N+]#CCO 77.6, C-O in OCO 98.7
ΔH = 123.7 - 176.3 = -52.6 kcal/mol